## Heats of reaction, computed (gas phase, 298.15 K, from a machine-learned potential, ±3 kJ/mol)

| reaction | type | reaction enthalpy (kJ/mol) |
| --- | --- | --- |
| CN=C(COC)C[Si](C)(C)C + [H][H] = CNC(COC)C[Si](C)(C)C | hydrogenation of the C=N bond | -73 |
| CN=C(COC)C[Si](C)(C)C + ClCl = CN=C(COCCl)C[Si](C)(C)C + Cl | chlorination of a saturated carbon | -131 |
| CN(c1ncno1)c1ncccc1O + ClCl = CN(c1nc(Cl)no1)c1ncccc1O + Cl | chlorination of the aromatic ring | -108 |
| CN(c1ncno1)c1ncccc1O + O[N+](=O)[O-] = CN(c1ncno1)c1nc([N+](=O)[O-])ccc1O + O | nitration of the aromatic ring with nitric acid | -123 |
| CC(=O)Nc1ccc(C=O)[nH]1 + O[N+](=O)[O-] = CC(=O)Nc1[nH]c(C=O)cc1[N+](=O)[O-] + O | nitration of the aromatic ring with nitric acid | -145 |
| CC(=O)Nc1ccc(C=O)[nH]1 + ClCl = CC(=O)Nc1cc(Cl)c(C=O)[nH]1 + Cl | chlorination of the aromatic ring | -111 |